**Tautomers, calculated (gas phase, 298.15 K, machine-learned potential, ±2 kJ/mol)**

| tautomer A | tautomer B | ΔH (A to B) (kJ/mol) | ΔG (A to B) (kJ/mol) | B at equilibrium (%) |
| --- | --- | --- | --- | --- |
| CP(C)C=C(O)NCCCl | CP(C)CC(=O)NCCCl | -81.4 | -82.6 | >99 |
| CP(C)CC(O)=NCCCl | CP(C)CC(=O)NCCCl | -67.5 | -68.5 | >99 |
| C#CCOC(=O)C(N)N=C(C)O | C#CCOC(=O)C(N)NC(C)=O | -38.2 | -42.8 | >99 |
| C#CCOC(O)C(=N)N=C(C)O | C#CCOC(=O)C(N)NC(C)=O | -70.8 | -76.7 | >99 |
| C#CCOC(O)C(N)=NC(=C)O | C#CCOC(=O)C(N)NC(C)=O | -123.0 | -129.6 | >99 |
| C#CCOC(O)=C(N)N=C(C)O | C#CCOC(=O)C(N)NC(C)=O | -108.3 | -113.3 | >99 |
| CP(C)c1n[nH]cc1Cl | CP(C)c1[nH]ncc1Cl | -7.4 | -7.2 | 95 |
| OC(=COc1ccccc1)C(O)c1cccs1 | O=C(COc1ccccc1)C(O)c1cccs1 | -40.0 | -37.6 | >99 |
| O=C(c1cccs1)C(O)COc1ccccc1 | O=C(COc1ccccc1)C(O)c1cccs1 | 19.0 | 18.0 | <1 |
| OC(COc1ccccc1)=C(O)c1cccs1 | O=C(COc1ccccc1)C(O)c1cccs1 | -28.6 | -28.2 | >99 |
| COC(=O)CN=C1CC=CC(=O)C1 | COC(=O)CNc1cccc(O)c1 | -82.1 | -81.6 | >99 |
| COC(O)=CNC1=CC(=O)CC=C1 | COC(=O)CNc1cccc(O)c1 | -153.4 | -150.0 | >99 |
| COC(O)=CN=C1C=CCC(=O)C1 | COC(=O)CNc1cccc(O)c1 | -140.7 | -141.1 | >99 |
| COC(O)=CN=C1C=C(O)C=CC1 | COC(=O)CNc1cccc(O)c1 | -162.7 | -164.8 | >99 |
| CS(=O)(=O)CNC(=O)NC=CO | CS(=O)(=O)CNC(=O)NCC=O | -21.3 | -23.5 | >99 |
| CS(=O)(=O)CNC(O)=NC=CO | CS(=O)(=O)CNC(=O)NCC=O | -85.5 | -89.2 | >99 |
| CS(=O)(=O)CNC(O)=NCC=O | CS(=O)(=O)CNC(=O)NCC=O | -67.6 | -69.1 | >99 |
| CS(=O)(=O)CN=C(O)NC=CO | CS(=O)(=O)CNC(=O)NCC=O | -79.9 | -80.0 | >99 |
| C=Cc1cccc(C(O)=CC(C)(C)C)c1 | C=Cc1cccc(C(=O)CC(C)(C)C)c1 | -50.6 | -49.1 | >99 |
| C=C(O)Oc1ccc(C(C)C)o1 | CC(=O)Oc1ccc(C(C)C)o1 | -110.9 | -112.7 | >99 |